## Dissociation curves, computed (isolated molecules, molecules kept rigid in the shapes that they have in contact, zero with the same shapes far apart, from a machine-learned potential, ±0.4 kJ/mol)

### FC/C=C/Br and COC=O, C···O

distance (Å): interaction energy (kJ/mol)
2.90: -13.4
3.10: -19.9
3.30: -21.4
3.50: -20.5
3.70: -18.5
4.00: -14.9
4.30: -11.7
4.80: -7.7
5.30: -5.1
6.30: -2.4
7.30: -1.3
9.30: -0.5

### COCOCCl and CCO, O···H

1.52: -6.7
1.72: -21.9
1.92: -25.2
2.12: -23.5
2.32: -20.3
2.62: -15.2
2.92: -11.1
3.42: -6.5
3.92: -3.9
4.92: -1.6
5.92: -0.8
7.92: -0.2

### CC(C)=O and O=CC=O, O···C

2.34: -11.5
2.54: -21.8
2.74: -24.2
2.94: -22.8
3.14: -20.1
3.44: -15.6
3.74: -11.7
4.24: -7.3
4.74: -4.6
5.74: -2.0
6.74: -1.0
8.74: -0.3

### N=C(N)CN and CF, N···C

3.13: -7.5
3.33: -14.2
3.53: -15.7
3.73: -14.9
3.93: -13.3
4.23: -10.5
4.53: -8.1
5.03: -5.3
5.53: -3.6
6.53: -1.9
7.53: -1.1
9.53: -0.5